Heats of reaction, calculated (isolated molecules, 298.15 K, ±2 kJ/mol)

reaction	type	reaction enthalpy (kJ/mol)
C=Cc1cc[nH]n1 + ClCl ⇌ C=Cc1n[nH]cc1Cl + Cl	chlorination of the aromatic ring	-105.7